# Calculated geometry (isolated molecules, Å, at the energy minimum)

33
C7H13BBrN5O5S
H 1.28 -3.60 -2.00
H 0.57 1.93 -1.68
C 1.26 -2.79 -1.29
O -5.46 0.67 -0.53
C 4.54 0.79 1.19
N 0.16 -2.45 -0.66
O 2.53 -0.25 0.57
H -5.68 0.35 -1.41
O 0.33 1.27 -1.02
B -1.00 1.01 -0.97
O -2.38 0.49 1.08
N 2.36 -2.04 -0.98
H 0.22 0.13 1.43
C 1.88 -1.20 -0.10
H 5.60 0.92 0.96
C -1.47 -0.09 0.10
C -0.35 -0.66 0.95
H 4.37 -0.98 0.03
H -1.99 -0.91 -0.40
H -5.44 0.93 1.61
H 3.75 -0.32 -2.18
S 3.96 0.81 -1.49
N -4.45 1.01 1.77
C 3.86 -0.02 0.12
H -4.12 0.78 2.69
C -3.66 0.63 0.74
N -4.05 0.47 -0.48
N 0.57 -1.41 0.12
H -0.76 -1.33 1.71
O -1.87 1.64 -1.79
Br 3.80 2.58 1.37
H 4.42 0.31 2.16
H -2.77 1.33 -1.61
SMILES: N/C(=N\O)O[C@H](Cn1ncnc1O[C@@H](S)CBr)B(O)O

28
C11H10BClN2O3
H 1.53 -4.44 0.64
C -0.25 -3.47 1.40
C -0.52 -1.16 0.76
N -1.97 2.78 1.42
C 0.37 1.10 -0.59
H -0.59 -4.36 1.92
B 2.49 -0.06 -1.49
C -1.27 0.04 0.80
H -1.90 -2.26 2.00
H -2.19 0.09 1.36
O 3.66 -0.21 -0.82
O -2.82 3.92 1.34
C -0.97 -2.31 1.44
H -1.60 2.86 -1.74
H -2.51 3.91 -0.78
H 2.35 -2.46 -0.54
C 0.96 -3.52 0.67
Cl 0.96 2.54 -1.38
C 1.42 -2.42 0.00
C -1.67 2.40 0.23
H -2.92 4.16 2.26
O 2.53 0.02 -2.85
H 1.67 0.15 -3.24
H 4.41 -0.21 -1.41
C 0.69 -1.20 0.03
C 1.14 -0.04 -0.67
N -2.16 2.98 -0.91
C -0.85 1.17 0.13
SMILES: N/C(=N\O)c1cc2ccccc2c(B(O)O)c1Cl